# Computed electron affinities of radicals (gas phase, 298.15 K, machine-learned potential, ±3 kJ/mol)

radical                        anion                           electron affinity (kJ/mol)
C#Cc1ccc2cccc(C([CH2])=O)c2c1  C#Cc1ccc2cccc(C([CH2-])=O)c2c1  215
C1=C(C2CC2)[N]c2ccccc21        c1ccc2[n-]c(C3CC3)cc2c1         233
C1=Cc2cccc(Cc3ccccc3)c2[N]1    c1ccc(Cc2cccc3cc[n-]c23)cc1     249
[C]#Cc1ccc2cccc(C#C)c2c1       [C-]#Cc1ccc2cccc(C#C)c2c1       321
[C]#Cc1ccc2cccc(C(=O)OC)c2c1   [C-]#Cc1ccc2cccc(C(=O)OC)c2c1   322
[C]#Cc1cccc2ccc(C#C)cc12       [C-]#Cc1cccc2ccc(C#C)cc12       324
[C]#Cc1ccc2cccc(C(C)=O)c2c1    [C-]#Cc1ccc2cccc(C(C)=O)c2c1    329